Computed isomers (gas phase, 298.15 K, ±1.2 kJ/mol):

**C18H33N3O**

isomer	relative enthalpy (kJ/mol)
O/N=C(\CN[C@]12CCCCCN[C@@H]1CCCC2)C1CCCC1	0.0
O/N=C(/CN[C@]12CCCCCN[C@@H]1CCCC2)C1CCCC1	12.0
O/N=C(/CN[C@]12CCCCCN[C@H]1CCCC2)C1CCCC1	12.4
O/N=C(\CN[C@]12CCCCCN[C@H]1CCCC2)C1CCCC1	16.7

**C9H8F2N2O**

isomer	relative enthalpy (kJ/mol)
O/N=C/[C@H]1Cc2c(C(F)F)cncc21	0.0
O/N=C\[C@H]1Cc2c(C(F)F)cncc21	1.7